Vibrations of C=CCN/C=C/S, C5H9NS (computed, gas phase, harmonic):

Frequencies (harmonic, cm-1): 55, 84, 141, 166, 204, 286, 306, 365, 433, 483, 614, 658, 768, 886, 941, 950, 953, 971, 996, 1022, 1059, 1172, 1231, 1262, 1283, 1316, 1334, 1371, 1464, 1512, 1518, 1672, 1699, 2667, 2991, 3049, 3146, 3163, 3185, 3197, 3241, 3611
Zero-point energy: 82.1 kcal/mol
Entropy at 298.15 K (vibrations below 60 cm^-1 counted as 60): 385.2 J/(mol K)
Rotational constants (GHz): 10.479, 0.681, 0.660